## Bonds broken and formed (calculated, isolated molecules, 298.15 K, bond dissociation enthalpies in kJ/mol, machine-learned potential, ±2 kJ/mol)

CC(=O)OC(=O)C=CC(C)O + hydrogen peroxide (OO) -> CC(O)C=CC(=O)OO + acetic acid (CC(=O)O): ΔH -65.4 kJ/mol
  broken: O-C in CC(=O)OC(=O)C=CC(C)O 374.5, O-O in hydrogen peroxide (OO) 209.5
  formed: O-O in CC(O)C=CC(=O)OO 191.9, C-O in acetic acid (CC(=O)O) 457.5

CC(=O)OC(O)C=CC(=O)C(C)=O + hydrogen peroxide (OO) -> CC(=O)C(=O)C=CC(O)O + peracetic acid (CC(=O)OO): ΔH -8.4 kJ/mol
  broken: C-O in CC(=O)OC(O)C=CC(=O)C(C)=O 260.9, O-O in hydrogen peroxide (OO) 209.5
  formed: C-O in CC(=O)C(=O)C=CC(O)O 287.2, O-O in peracetic acid (CC(=O)OO) 191.6